Electron affinities of radicals, computed (isolated molecules, 298.15 K, ±0.5 kcal/mol)

radical,anion,electron affinity (kcal/mol)
C=CC(=CC[NH])C1CC1,C=CC(=CC[NH-])C1CC1,25.8